Calculated proton affinities (gas phase, 298.15 K, machine-learned potential, ±0.4 kcal/mol):

**NC(=O)NCO**

{"ion_formed": "NC(=[OH+])NCO", "atom": "O", "proton_affinity_kcal_per_mol": 211.2}

**NC(=O)NCl**

{"ion_formed": "NC(=[OH+])NCl", "atom": "O", "proton_affinity_kcal_per_mol": 201.8}

**NC(=O)NO**

{"ion_formed": "NC(=[OH+])NO", "atom": "O", "proton_affinity_kcal_per_mol": 205.6}

**NC(=O)NS**

{"ion_formed": "NC(=[OH+])NS", "atom": "O", "proton_affinity_kcal_per_mol": 208.5}